# Calculated bonds broken and formed (isolated molecules, 298.15 K, bond dissociation enthalpies in kJ/mol, ±3 kJ/mol)

CCc1cc2ccc(C(=O)O)cc2o1 + [H][H] -> CCc1cc2ccc(C=O)cc2o1 + O: ΔH 16 kJ/mol
  broken: C-O in CCc1cc2ccc(C(=O)O)cc2o1 457, H-H in [H][H] 435
  formed: C-H in CCc1cc2ccc(C=O)cc2o1 380, O-H in O 496

CCc1cc2ccc(C(=O)OC)cc2o1 + OO -> CCc1cc2ccc(C(=O)O)cc2o1 + COO: ΔH -12 kJ/mol
  broken: C-O in CCc1cc2ccc(C(=O)OC)cc2o1 419, O-O in OO 210
  formed: C-O in CCc1cc2ccc(C(=O)O)cc2o1 457, O-O in COO 184